# Bond strengths (computed, gas phase, 298.15 K, machine-learned potential, ±2 kJ/mol)

## CC(=O)Oc1cc(C=O)c(C=O)o1

bond	radicals formed	bond dissociation enthalpy (kJ/mol)
C-C	methyl radical, [CH3] + O=[C]Oc1cc(C=O)c(C=O)o1	404.3
C-O	acetyl radical, C[C]=O + [O]c1cc(C=O)c(C=O)o1	244.4
C-O	CC([O])=O + O=Cc1c[c]oc1C=O	446.5
C-C	CC(=O)Oc1c[c]c(C=O)o1 + formyl radical, [CH]=O	437.4
C-C	CC(=O)Oc1cc(C=O)[c]o1 + formyl radical, [CH]=O	442.9
C-H	[CH2]C(=O)Oc1cc(C=O)c(C=O)o1 + hydrogen atom, [H]	410.7
C-H	CC(=O)Oc1[c]c(C=O)c(C=O)o1 + hydrogen atom, [H]	513.3
C-H	CC(=O)Oc1cc([C]=O)c(C=O)o1 + hydrogen atom, [H]	383.0
C-H	CC(=O)Oc1cc(C=O)c([C]=O)o1 + hydrogen atom, [H]	383.1

## CC(=O)Oc1cc(CO)co1

bond	radicals formed	bond dissociation enthalpy (kJ/mol)
C-C	methyl radical, [CH3] + O=[C]Oc1cc(CO)co1	399.5
C-O	acetyl radical, C[C]=O + [O]c1cc(CO)co1	233.7
C-O	CC([O])=O + OCc1c[c]oc1	443.4
C-C	CC(=O)Oc1c[c]co1 + [CH2]O	444.7
C-O	[CH2]c1coc(OC(C)=O)c1 + hydroxyl radical, [OH]	342.8
C-H	[CH2]C(=O)Oc1cc(CO)co1 + hydrogen atom, [H]	413.3
C-H	CC(=O)Oc1[c]c(CO)co1 + hydrogen atom, [H]	508.3
C-H	CC(=O)Oc1cc([CH]O)co1 + hydrogen atom, [H]	356.2
O-H	CC(=O)Oc1cc(C[O])co1 + hydrogen atom, [H]	441.7
C-H	CC(=O)Oc1cc(CO)[c]o1 + hydrogen atom, [H]	504.4